# Isomers of C8H10O, calculated (gas phase, 298.15 K, from a machine-learned potential, ±1.7 kJ/mol)

isomer: relative enthalpy (kJ/mol)
- O=CC1=C[C@H]2CC[C@@H]1C2: 0
- C#C[C@H](C=O)/C=C/CC: 171
- C=C/C=C/C(=C)[C@H]1CO1: 175
- C#CC[C@H](O)CC#CC: 232